Conformers of Cc1cnc([C@@H](CN)c2nnncc2CCO)nn1 (calculated, gas phase, atoms numbered as in the SMILES, hydrogens last, ±0.004 eV)

| conformer | shape | ΔE (eV) |
| --- | --- | --- |
| 1 | N4-C5-C6-C7 2°; C5-C6-C7-N8 -178°; C6-C7-N8-H27 164°; C5-C6-C9-N10 -76°; C13-C14-C15-C16 -98° | 0.000 |
| 2 | N4-C5-C6-C7 68°; C5-C6-C7-N8 -176°; C6-C7-N8-H27 63°; C5-C6-C9-N10 89°; C13-C14-C15-C16 -108°; hydrogen bond O17-H···N18 2.12 Å | 0.015 |
| 3 | N4-C5-C6-C7 159°; C5-C6-C7-N8 -57°; C6-C7-N8-H27 85°; C5-C6-C9-N10 155°; C13-C14-C15-C16 101° | 0.017 |
| 4 | N4-C5-C6-C7 -35°; C5-C6-C7-N8 -62°; C6-C7-N8-H27 163°; C5-C6-C9-N10 -67°; C13-C14-C15-C16 97° | 0.046 |
| 5 | N4-C5-C6-C7 -65°; C5-C6-C7-N8 -63°; C6-C7-N8-H27 -53°; C5-C6-C9-N10 -103°; C13-C14-C15-C16 -82° | 0.054 |